Computed conformers of C[Si](C)(C)C1(S)CCCCC1 (gas phase, atoms numbered as in the SMILES, hydrogens last, machine-learned potential, ±0.1 kcal/mol)

conformer,shape,ΔE (kcal/mol)
1,C1-Si2-C5-S6 58°; Si2-C5-S6-H21 -60°; Si2 on C5 equatorial; S6 on C5 axial,0.00
2,C1-Si2-C5-S6 -174°; Si2-C5-S6-H21 -57°,5.12
3,C1-Si2-C5-S6 67°; Si2-C5-S6-H21 -171°,6.71